## Bonds broken and formed (calculated, gas phase, 298.15 K, bond dissociation enthalpies in kJ/mol, ±2 kJ/mol)

CC#CC(CS)CC=O + C -> CC#CC(C)CS + CC=O; broken C-C in CC#CC(CS)CC=O 298, C-H in C 438; formed C-C in CC#CC(C)CS 326, C-H in CC=O 399; ΔH 736 - 725 = 11 kJ/mol